**Computed bond lengths and angles (isolated molecules, atoms numbered as in the SMILES, hydrogens last)**

Oc1nnnn1/C=N/[C@@]12CCNC[C@]13CCOC[C@H]3CC2

{"bond": "O1-C2", "length_angstrom": 1.316}
{"bond": "C2:N3", "length_angstrom": 1.305}
{"bond": "N3:N4", "length_angstrom": 1.371}
{"bond": "N4:N5", "length_angstrom": 1.279}
{"bond": "N5:N6", "length_angstrom": 1.365}
{"bond": "N6-C7", "length_angstrom": 1.390}
{"bond": "C7=N8", "length_angstrom": 1.265}
{"bond": "N8-C9", "length_angstrom": 1.498}
{"bond": "C9-C10", "length_angstrom": 1.521}
{"bond": "C10-C11", "length_angstrom": 1.538}
{"bond": "C11-N12", "length_angstrom": 1.464}
{"bond": "N12-C13", "length_angstrom": 1.473}
{"bond": "C13-C14", "length_angstrom": 1.536}
{"bond": "C14-C15", "length_angstrom": 1.542}
{"bond": "C15-C16", "length_angstrom": 1.565}
{"bond": "C16-O17", "length_angstrom": 1.428}
{"bond": "O17-C18", "length_angstrom": 1.436}
{"bond": "C18-C19", "length_angstrom": 1.504}
{"bond": "C19-C20", "length_angstrom": 1.525}
{"bond": "C20-C21", "length_angstrom": 1.550}
{"bond": "N6:C2", "length_angstrom": 1.359}
{"bond": "C14-C9", "length_angstrom": 1.559}
{"bond": "C21-C9", "length_angstrom": 1.534}
{"bond": "C19-C14", "length_angstrom": 1.552}

{"angle": "O1-C2-N3", "value_degrees": 127.9}
{"angle": "O1-C2-N6", "value_degrees": 122.8}
{"angle": "N3-C2-N6", "value_degrees": 109.3}
{"angle": "C2-N3-N4", "value_degrees": 105.0}
{"angle": "N3-N4-N5", "value_degrees": 112.4}
{"angle": "N4-N5-N6", "value_degrees": 105.8}
{"angle": "N5-N6-C7", "value_degrees": 123.8}
{"angle": "N5-N6-C2", "value_degrees": 107.6}
{"angle": "C7-N6-C2", "value_degrees": 128.6}
{"angle": "N6-C7-N8", "value_degrees": 118.6}
{"angle": "C7-N8-C9", "value_degrees": 117.2}
{"angle": "N8-C9-C10", "value_degrees": 107.6}
{"angle": "N8-C9-C14", "value_degrees": 108.2}
{"angle": "N8-C9-C21", "value_degrees": 103.2}

Nc1nnc(CCO)cc1O

{"bond": "N1-C2", "length_angstrom": 1.373}
{"bond": "C2:N3", "length_angstrom": 1.319}
{"bond": "N3:N4", "length_angstrom": 1.341}
{"bond": "N4:C5", "length_angstrom": 1.322}
{"bond": "C5-C6", "length_angstrom": 1.506}
{"bond": "C6-C7", "length_angstrom": 1.522}
{"bond": "C7-O8", "length_angstrom": 1.410}
{"bond": "C5:C9", "length_angstrom": 1.408}
{"bond": "C9:C10", "length_angstrom": 1.364}
{"bond": "C10-O11", "length_angstrom": 1.356}
{"bond": "C10:C2", "length_angstrom": 1.415}

{"angle": "N1-C2-N3", "value_degrees": 118.2}
{"angle": "N1-C2-C10", "value_degrees": 119.8}
{"angle": "N3-C2-C10", "value_degrees": 121.9}
{"angle": "C2-N3-N4", "value_degrees": 120.2}
{"angle": "N3-N4-C5", "value_degrees": 120.6}
{"angle": "N4-C5-C6", "value_degrees": 117.6}
{"angle": "N4-C5-C9", "value_degrees": 121.8}
{"angle": "C6-C5-C9", "value_degrees": 120.6}
{"angle": "C5-C6-C7", "value_degrees": 113.8}
{"angle": "C6-C7-O8", "value_degrees": 112.6}
{"angle": "C5-C9-C10", "value_degrees": 117.8}
{"angle": "C9-C10-O11", "value_degrees": 126.0}
{"angle": "C9-C10-C2", "value_degrees": 117.6}
{"angle": "O11-C10-C2", "value_degrees": 116.4}

C#C[C@@]12CN[C@@H](N(C)CO)O[C@@H]1[C@H](Oc1ccccc1)CN2

{"bond": "C1#C2", "length_angstrom": 1.206}
{"bond": "C2-C3", "length_angstrom": 1.464}
{"bond": "C3-C4", "length_angstrom": 1.532}
{"bond": "C4-N5", "length_angstrom": 1.452}
{"bond": "N5-C6", "length_angstrom": 1.437}
{"bond": "C6-N7", "length_angstrom": 1.420}
{"bond": "N7-C8", "length_angstrom": 1.461}
{"bond": "N7-C9", "length_angstrom": 1.440}
{"bond": "C9-O10", "length_angstrom": 1.419}
{"bond": "C6-O11", "length_angstrom": 1.449}
{"bond": "O11-C12", "length_angstrom": 1.408}
{"bond": "C12-C13", "length_angstrom": 1.535}
{"bond": "C13-O14", "length_angstrom": 1.419}
{"bond": "O14-C15", "length_angstrom": 1.367}
{"bond": "C15:C16", "length_angstrom": 1.391}
{"bond": "C16:C17", "length_angstrom": 1.394}
{"bond": "C17:C18", "length_angstrom": 1.387}
{"bond": "C18:C19", "length_angstrom": 1.394}
{"bond": "C19:C20", "length_angstrom": 1.386}
{"bond": "C13-C21", "length_angstrom": 1.517}
{"bond": "C21-N22", "length_angstrom": 1.471}
{"bond": "C12-C3", "length_angstrom": 1.551}
{"bond": "C20:C15", "length_angstrom": 1.396}
{"bond": "N22-C3", "length_angstrom": 1.474}

{"angle": "C1-C2-C3", "value_degrees": 177.7}
{"angle": "C2-C3-C4", "value_degrees": 110.3}
{"angle": "C2-C3-C12", "value_degrees": 110.8}
{"angle": "C2-C3-N22", "value_degrees": 111.6}
{"angle": "C4-C3-C12", "value_degrees": 110.0}
{"angle": "C4-C3-N22", "value_degrees": 109.6}
{"angle": "C12-C3-N22", "value_degrees": 104.5}
{"angle": "C3-C4-N5", "value_degrees": 108.4}
{"angle": "C4-N5-C6", "value_degrees": 110.6}
{"angle": "N5-C6-N7", "value_degrees": 110.8}
{"angle": "N5-C6-O11", "value_degrees": 108.7}
{"angle": "N7-C6-O11", "value_degrees": 109.6}
{"angle": "C6-N7-C8", "value_degrees": 115.6}
{"angle": "C6-N7-C9", "value_degrees": 113.4}

C#C[C@@]12CN[C@@H](N(C)CO)O[C@H]1[C@@H](Oc1ccccc1)CN2

{"bond": "C1#C2", "length_angstrom": 1.206}
{"bond": "C2-C3", "length_angstrom": 1.472}
{"bond": "C3-C4", "length_angstrom": 1.531}
{"bond": "C4-N5", "length_angstrom": 1.462}
{"bond": "N5-C6", "length_angstrom": 1.431}
{"bond": "C6-N7", "length_angstrom": 1.417}
{"bond": "N7-C8", "length_angstrom": 1.458}
{"bond": "N7-C9", "length_angstrom": 1.442}
{"bond": "C9-O10", "length_angstrom": 1.413}
{"bond": "C6-O11", "length_angstrom": 1.481}
{"bond": "O11-C12", "length_angstrom": 1.391}
{"bond": "C12-C13", "length_angstrom": 1.519}
{"bond": "C13-O14", "length_angstrom": 1.412}
{"bond": "O14-C15", "length_angstrom": 1.362}
{"bond": "C15:C16", "length_angstrom": 1.392}
{"bond": "C16:C17", "length_angstrom": 1.395}
{"bond": "C17:C18", "length_angstrom": 1.386}
{"bond": "C18:C19", "length_angstrom": 1.395}
{"bond": "C19:C20", "length_angstrom": 1.384}
{"bond": "C13-C21", "length_angstrom": 1.550}
{"bond": "C21-N22", "length_angstrom": 1.483}
{"bond": "C12-C3", "length_angstrom": 1.531}
{"bond": "C20:C15", "length_angstrom": 1.396}
{"bond": "N22-C3", "length_angstrom": 1.457}

{"angle": "C1-C2-C3", "value_degrees": 175.3}
{"angle": "C2-C3-C4", "value_degrees": 108.9}
{"angle": "C2-C3-C12", "value_degrees": 113.1}
{"angle": "C2-C3-N22", "value_degrees": 113.5}
{"angle": "C4-C3-C12", "value_degrees": 105.3}
{"angle": "C4-C3-N22", "value_degrees": 116.9}
{"angle": "C12-C3-N22", "value_degrees": 98.7}
{"angle": "C3-C4-N5", "value_degrees": 109.3}
{"angle": "C4-N5-C6", "value_degrees": 113.7}
{"angle": "N5-C6-N7", "value_degrees": 112.5}
{"angle": "N5-C6-O11", "value_degrees": 112.7}
{"angle": "N7-C6-O11", "value_degrees": 108.6}
{"angle": "C6-N7-C8", "value_degrees": 115.9}
{"angle": "C6-N7-C9", "value_degrees": 113.0}

CS[C@@H]1c2cc[nH]c2C[C@@H]1/C=N/[C@H]1Cc2ncnnc2C1

{"bond": "C1-S2", "length_angstrom": 1.800}
{"bond": "S2-C3", "length_angstrom": 1.828}
{"bond": "C3-C4", "length_angstrom": 1.489}
{"bond": "C4:C5", "length_angstrom": 1.423}
{"bond": "C5:C6", "length_angstrom": 1.376}
{"bond": "C6:N7", "length_angstrom": 1.381}
{"bond": "N7:C8", "length_angstrom": 1.363}
{"bond": "C8-C9", "length_angstrom": 1.489}
{"bond": "C9-C10", "length_angstrom": 1.549}
{"bond": "C10-C11", "length_angstrom": 1.495}
{"bond": "C11=N12", "length_angstrom": 1.268}
{"bond": "N12-C13", "length_angstrom": 1.453}
{"bond": "C13-C14", "length_angstrom": 1.545}
{"bond": "C14-C15", "length_angstrom": 1.497}
{"bond": "C15:N16", "length_angstrom": 1.313}
{"bond": "N16:C17", "length_angstrom": 1.351}
{"bond": "C17:N18", "length_angstrom": 1.323}
{"bond": "N18:N19", "length_angstrom": 1.349}
{"bond": "N19:C20", "length_angstrom": 1.314}
{"bond": "C20-C21", "length_angstrom": 1.498}
{"bond": "C10-C3", "length_angstrom": 1.575}
{"bond": "C21-C13", "length_angstrom": 1.543}
{"bond": "C8:C4", "length_angstrom": 1.365}
{"bond": "C20:C15", "length_angstrom": 1.406}

{"angle": "C1-S2-C3", "value_degrees": 100.8}
{"angle": "S2-C3-C4", "value_degrees": 113.1}
{"angle": "S2-C3-C10", "value_degrees": 115.1}
{"angle": "C4-C3-C10", "value_degrees": 101.6}
{"angle": "C3-C4-C5", "value_degrees": 140.7}
{"angle": "C3-C4-C8", "value_degrees": 110.8}
{"angle": "C5-C4-C8", "value_degrees": 108.0}
{"angle": "C4-C5-C6", "value_degrees": 106.0}
{"angle": "C5-C6-N7", "value_degrees": 108.9}
{"angle": "C6-N7-C8", "value_degrees": 108.4}
{"angle": "N7-C8-C9", "value_degrees": 136.1}
{"angle": "N7-C8-C4", "value_degrees": 108.7}
{"angle": "C9-C8-C4", "value_degrees": 115.0}
{"angle": "C8-C9-C10", "value_degrees": 100.2}

CS[C@@H]1c2cc[nH]c2C[C@@H]1/C=N\[C@H]1Cc2ncnnc2C1

{"bond": "C1-S2", "length_angstrom": 1.800}
{"bond": "S2-C3", "length_angstrom": 1.822}
{"bond": "C3-C4", "length_angstrom": 1.490}
{"bond": "C4:C5", "length_angstrom": 1.423}
{"bond": "C5:C6", "length_angstrom": 1.376}
{"bond": "C6:N7", "length_angstrom": 1.380}
{"bond": "N7:C8", "length_angstrom": 1.363}
{"bond": "C8-C9", "length_angstrom": 1.488}
{"bond": "C9-C10", "length_angstrom": 1.553}
{"bond": "C10-C11", "length_angstrom": 1.508}
{"bond": "C11=N12", "length_angstrom": 1.271}
{"bond": "N12-C13", "length_angstrom": 1.446}
{"bond": "C13-C14", "length_angstrom": 1.545}
{"bond": "C14-C15", "length_angstrom": 1.496}
{"bond": "C15:N16", "length_angstrom": 1.313}
{"bond": "N16:C17", "length_angstrom": 1.351}
{"bond": "C17:N18", "length_angstrom": 1.323}
{"bond": "N18:N19", "length_angstrom": 1.348}
{"bond": "N19:C20", "length_angstrom": 1.315}
{"bond": "C20-C21", "length_angstrom": 1.497}
{"bond": "C10-C3", "length_angstrom": 1.576}
{"bond": "C21-C13", "length_angstrom": 1.543}
{"bond": "C8:C4", "length_angstrom": 1.365}
{"bond": "C20:C15", "length_angstrom": 1.406}

{"angle": "C1-S2-C3", "value_degrees": 101.0}
{"angle": "S2-C3-C4", "value_degrees": 113.2}
{"angle": "S2-C3-C10", "value_degrees": 116.6}
{"angle": "C4-C3-C10", "value_degrees": 101.6}
{"angle": "C3-C4-C5", "value_degrees": 140.6}
{"angle": "C3-C4-C8", "value_degrees": 111.0}
{"angle": "C5-C4-C8", "value_degrees": 108.0}
{"angle": "C4-C5-C6", "value_degrees": 106.0}
{"angle": "C5-C6-N7", "value_degrees": 108.9}
{"angle": "C6-N7-C8", "value_degrees": 108.3}
{"angle": "N7-C8-C9", "value_degrees": 136.4}
{"angle": "N7-C8-C4", "value_degrees": 108.8}
{"angle": "C9-C8-C4", "value_degrees": 114.7}
{"angle": "C8-C9-C10", "value_degrees": 100.4}